Distorted molecules, calculated positions (Å) and forces (eV/Å, ±0.009). Atoms in the order of the SMILES, hydrogens last

# CS[C@@H]1C=C[C@@H]([Si](C)(C)C)C=C1

Energy above the relaxed shape: 2.327 eV

C1: at (-1.349, -3.621, -1.261); force (1.404, 2.120, 3.165)
S2: at (0.001, -3.345, -2.376); force (-0.109, -0.378, -0.300)
C3: at (0.538, -1.755, -1.734); force (-0.507, 2.582, -7.726)
C4: at (1.021, -1.774, -0.480); force (4.927, -2.917, 5.172)
C5: at (0.535, -1.154, 0.557); force (-0.500, 3.778, 3.248)
C6: at (-0.451, 0.113, 0.459); force (-0.413, -7.430, -0.759)
Si7: at (0.212, 1.640, 0.903); force (1.996, 3.264, 1.894)
C8: at (1.643, 2.131, -0.212); force (1.204, -1.196, 0.839)
C9: at (-1.177, 2.871, 0.818); force (1.006, 1.450, 0.464)
C10: at (0.827, 1.585, 2.722); force (-0.672, -2.697, -1.113)
C11: at (-1.028, -0.056, -0.880); force (-0.953, 3.011, -0.685)
C12: at (-0.512, -0.645, -1.940); force (1.121, -2.510, 1.631)
H13: at (-1.758, -4.544, -1.413); force (-0.954, -2.475, -0.616)
H14: at (-2.131, -2.863, -1.381); force (0.269, -0.083, 0.207)
H15: at (-0.926, -3.632, -0.136); force (-1.096, 0.249, -2.414)
H16: at (1.358, -1.496, -2.531); force (-0.973, -0.577, 1.385)
H17: at (1.955, -2.448, -0.211); force (-2.070, 0.975, -0.858)
H18: at (0.972, -1.226, 1.586); force (-0.181, -0.364, -1.168)
H19: at (-1.239, -0.191, 1.146); force (-0.322, 0.477, 0.506)
H20: at (2.031, 3.131, 0.075); force (-0.160, -0.621, -0.440)
H21: at (2.494, 1.340, -0.116); force (-1.348, 1.422, -0.041)
H22: at (1.310, 2.074, -1.238); force (0.042, 0.356, -0.377)
H23: at (-2.025, 2.561, 1.418); force (-0.088, 0.130, 0.231)
H24: at (-1.506, 2.984, -0.198); force (-0.249, 0.134, -0.546)
H25: at (-0.778, 3.892, 1.153); force (-0.770, -1.352, -0.309)
H26: at (1.156, 2.509, 3.048); force (0.640, 1.945, 0.686)
H27: at (0.048, 1.211, 3.397); force (-0.070, 0.286, -0.137)
H28: at (1.648, 0.856, 2.851); force (-0.141, 0.381, -0.220)
H29: at (-1.811, 0.664, -1.090); force (-0.409, -0.056, -0.130)
H30: at (-0.993, -0.587, -2.858); force (-0.624, 0.095, -1.591)

# C#CC/C=C/C=C/C=C/Cl

Energy above the relaxed shape: 0.168 eV

C1: at (-0.834, -2.608, -3.005); force (-0.071, -0.026, -0.020)
C2: at (0.237, -2.151, -2.697); force (0.053, 0.022, 0.022)
C3: at (1.531, -1.592, -2.317); force (0.005, 0.017, -0.014)
C4: at (1.485, -0.648, -1.148); force (-0.016, -0.007, -0.005)
C5: at (0.385, -0.304, -0.467); force (-0.016, -0.014, -0.006)
C6: at (0.407, 0.611, 0.654); force (0.036, 0.006, -0.001)
C7: at (-0.689, 0.968, 1.351); force (0.010, 0.005, -0.008)
C8: at (-0.649, 1.883, 2.468); force (-0.158, -0.053, -0.025)
C9: at (-1.744, 2.231, 3.153); force (-2.420, -0.871, -0.496)
Cl10: at (-1.698, 3.322, 4.484); force (-0.033, -0.043, -0.045)
H11: at (-1.774, -3.015, -3.285); force (0.017, 0.005, 0.006)
H12: at (2.219, -2.411, -2.091); force (0.001, -0.006, 0.004)
H13: at (1.960, -1.075, -3.179); force (-0.002, -0.004, 0.005)
H14: at (2.441, -0.227, -0.857); force (0.008, -0.002, -0.001)
H15: at (-0.573, -0.723, -0.756); force (0.015, 0.006, 0.004)
H16: at (1.369, 1.026, 0.937); force (-0.004, -0.001, 0.000)
H17: at (-1.653, 0.558, 1.071); force (-0.014, -0.003, 0.007)
H18: at (0.309, 2.299, 2.755); force (0.003, 0.019, 0.021)
H19: at (-2.831, 1.821, 2.905); force (2.587, 0.948, 0.553)